**Bond lengths and angles, calculated (isolated molecules, atoms numbered as in the SMILES, hydrogens last)**

**O=C(O)[C@@H](F)NC(F)F**

| bond | length (Å) |
| --- | --- |
| O1=C2 | 1.200 |
| C2-O3 | 1.335 |
| C2-C4 | 1.523 |
| C4-F5 | 1.397 |
| C4-N6 | 1.403 |
| N6-C7 | 1.403 |
| C7-F8 | 1.361 |
| C7-F9 | 1.354 |

| angle | value (degrees) |
| --- | --- |
| O1-C2-O3 | 124.8 |
| O1-C2-C4 | 123.8 |
| O3-C2-C4 | 111.4 |
| C2-C4-F5 | 104.6 |
| C2-C4-N6 | 108.6 |
| F5-C4-N6 | 113.5 |
| C4-N6-C7 | 119.9 |
| N6-C7-F8 | 113.7 |
| N6-C7-F9 | 109.5 |
| F8-C7-F9 | 105.4 |

**N#CC1=CCCS1(=O)=O**

| bond | length (Å) |
| --- | --- |
| N1#C2 | 1.158 |
| C2-C3 | 1.420 |
| C3=C4 | 1.334 |
| C4-C5 | 1.504 |
| C5-C6 | 1.528 |
| C6-S7 | 1.789 |
| S7=O8 | 1.427 |
| S7=O9 | 1.430 |
| S7-C3 | 1.781 |

| angle | value (degrees) |
| --- | --- |
| N1-C2-C3 | 179.4 |
| C2-C3-C4 | 127.6 |
| C2-C3-S7 | 120.9 |
| C4-C3-S7 | 111.4 |
| C3-C4-C5 | 116.0 |
| C4-C5-C6 | 107.6 |
| C5-C6-S7 | 106.4 |
| C6-S7-O8 | 111.1 |
| C6-S7-O9 | 110.0 |
| C6-S7-C3 | 92.9 |
| O8-S7-O9 | 120.4 |
| O8-S7-C3 | 110.6 |
| O9-S7-C3 | 108.4 |